## Geometry, calculated (isolated molecules, Å, at the energy minimum)

30
C10H18OS
H -0.75 3.60 0.34
H -1.81 2.69 -1.88
H -0.24 -1.83 0.78
H 2.52 -2.01 -1.48
S 1.85 -3.59 0.19
H 3.56 -3.70 1.83
H -1.08 2.71 1.83
H -0.92 -1.12 -1.71
H -0.06 1.10 -1.90
H 3.12 -2.01 1.49
C -0.00 -0.89 0.28
H -3.13 3.07 0.15
H 0.89 1.91 0.08
C 3.32 -2.98 1.05
C -1.00 -0.51 -0.81
H 0.82 0.34 1.86
H 4.16 -2.91 0.36
O 1.32 -0.97 -0.26
C -0.11 1.53 0.25
H 0.81 -2.47 -1.60
C -0.75 0.98 -1.07
C -1.06 2.63 0.74
H -2.85 1.42 0.69
H -2.81 1.24 -1.78
C -2.02 1.81 -1.27
H -2.01 -0.66 -0.41
C -2.41 2.25 0.14
H -0.94 0.26 1.81
C -0.04 0.31 1.20
C 1.60 -2.18 -0.91
SMILES: CSCO[C@H]1C[C@@H]2CCC[C@@H]2C1